Calculated tautomers (gas phase, 298.15 K, from a machine-learned potential, ±0.5 kcal/mol):

tautomer A	tautomer B	ΔH (A to B) (kcal/mol)	ΔG (A to B) (kcal/mol)
N#CCC(=O)CCC(=O)O	N#CCC(O)=CCC(=O)O	9.7	10.2
N#CCC(=O)CCC(=O)O	N#CC=C(O)CCC(=O)O	3.4	4.4
N#CCC(=O)CCC(=O)O	N#CCC(=O)CC=C(O)O	24.1	24.6
N#CCC(=O)CCC(=O)O	N#CCC(O)=CC=C(O)O	31.3	31.5
Cc1cccc(NC(=O)CC=O)c1	Cc1cccc(N=C(O)C=CO)c1	9.0	9.9
Cc1cccc(NC(=O)CC=O)c1	Cc1cccc(NC(=O)C=CO)c1	-2.0	-1.1
Cc1cccc(NC(=O)CC=O)c1	Cc1cccc(N=C(O)CC=O)c1	12.1	12.1
Cc1cccc(NC(=O)CC=O)c1	Cc1cccc(NC(O)=CC=O)c1	4.0	5.1
CC#CCC(Cl)OC(C)=O	C=C(O)OC(Cl)CC#CC	25.5	26.2
O=C(O)CCC(=O)CCC(=O)O	O=C(O)CCC(=O)CC=C(O)O	23.8	23.7
O=C(O)CCC(=O)CCC(=O)O	O=C(O)CC=C(O)CCC(=O)O	11.7	12.5
O=C(O)CCC(=O)CCC(=O)O	O=C(O)CCC(O)=CC=C(O)O	34.8	34.3
O=C(O)CCC(=O)CCC(=O)O	O=C(O)CC=C(O)CC=C(O)O	33.6	34.2
CC(C)(C)c1cc(C(N)=O)n[nH]1	CC(C)(C)c1cc(C(N)=O)[nH]n1	0.9	0.5
CC(C)(C)c1cc(C(N)=O)n[nH]1	CC(C)(C)c1cc(C(=N)O)[nH]n1	13.3	14.0
CC(C)(C)c1cc(C(N)=O)n[nH]1	CC(C)(C)C1=CC(C(=N)O)N=N1	41.5	41.9
CC(C)(C)c1cc(C(N)=O)n[nH]1	CC(C)(C)c1cc(C(=N)O)n[nH]1	12.5	13.2
CC(=O)CNS(=O)(=O)CC(N)=O	CC(O)=CNS(=O)(=O)CC(=N)O	20.7	20.9
CC(=O)CNS(=O)(=O)CC(N)=O	CC(=O)CNS(=O)(=O)C=C(N)O	15.8	15.4
CC(=O)CNS(=O)(=O)CC(N)=O	C=C(O)CNS(=O)(=O)CC(N)=O	11.3	11.6
CC(=O)CNS(=O)(=O)CC(N)=O	CC(=O)CNS(=O)(=O)CC(=N)O	14.0	13.1